## Computed reaction energies (isolated molecules, 298.15 K, ±0.019 to 0.04 eV)

| reaction | type | ΔH (eV) | ΔG (eV) |
| --- | --- | --- | --- |
| CSC(=O)CC(C)=O + hydrogen peroxide, OO -> CC(=O)CC(=O)S(C)=O + water, O | oxidation of the sulfur atom with hydrogen peroxide | -1.894 | -1.802 |
| Brc1ccc(C2CC2)[nH]1 + chlorine, ClCl -> ClC1CC1c1ccc(Br)[nH]1 + hydrogen chloride, Cl | chlorination of a saturated carbon | -1.224 | -1.203 |
| CNc1ccc(NN)cn1 + chlorine, ClCl -> NNc1ccc(NCCl)nc1 + hydrogen chloride, Cl | chlorination of a saturated carbon | -1.401 | -1.375 |
| COC1CCCC(C(N)=O)O1 + methane, C -> COC1CCCC(C)O1 + formamide, NC=O | exchange of groups with methane | 0.367 | 0.267 |
| C1=CC(c2ccccc2)CC1 + hydrogen chloride, Cl -> ClC1CCCC1c1ccccc1 | addition of hydrogen chloride to the C=C bond | -0.600 | -0.116 |
| chlorooxirane, ClC1CO1 + chlorine, ClCl -> ClC1OC1Cl + hydrogen chloride, Cl | chlorination of a saturated carbon | -1.272 | -1.238 |
| c1cnc2[nH]nnc2n1 + nitric acid, O[N+](=O)[O-] -> O=[N+]([O-])c1cnc2nn[nH]c2n1 + water, O | nitration of the aromatic ring with nitric acid | -1.058 | -1.004 |
| O=Cc1ccc2cccc(-c3ccccc3)c2c1 + water, O -> OC(O)c1ccc2cccc(-c3ccccc3)c2c1 | hydration of the carbonyl group | -0.116 | 0.377 |
| NC(=O)N1CCN([N+](=O)[O-])CC1 + chlorine, ClCl -> NC(=O)N1CCN([N+](=O)[O-])C(Cl)C1 + hydrogen chloride, Cl | chlorination of a saturated carbon | -1.361 | -1.325 |
| C[Si](C)(C)C1CC(=O)OC1=O + chlorine, ClCl -> C[Si](C)(CCl)C1CC(=O)OC1=O + hydrogen chloride, Cl | chlorination of a saturated carbon | -1.084 | -1.060 |
| CS(=O)(=O)[SiH2]OCc1ccc(C#N)cc1 + nitric acid, O[N+](=O)[O-] -> CS(=O)(=O)[SiH2]OCc1ccc(C#N)cc1[N+](=O)[O-] + water, O | nitration of the aromatic ring with nitric acid | -1.089 | -0.996 |